Calculated proton affinities (isolated molecules, 298.15 K, from a machine-learned potential, ±0.6 kcal/mol)

NC(=O)C1CCC(c2ccncc2)C1=O:

ion formed: atom | proton affinity (kcal/mol)
NC(=O)C1CCC(c2cc[nH+]cc2)C1=O: N | 230.3
NC(=[OH+])C1CCC(c2ccncc2)C1=O: O | 211.7

OCNc1nnc(SC(F)F)cc1C(F)(F)F:

OCNc1[nH+]nc(SC(F)F)cc1C(F)(F)F: N | 218.5
OCNc1n[nH+]c(SC(F)F)cc1C(F)(F)F: N | 215.5
OC[NH2+]c1nnc(SC(F)F)cc1C(F)(F)F: N | 198.7
OCNc1nnc([SH+]C(F)F)cc1C(F)(F)F: S | 182.2

C=CC1CNCN1:

C=CC1CNC[NH2+]1: N | 226.1
C=CC1C[NH2+]CN1: N | 224.4

COc1ccnc(C=O)c1:

COc1cc[nH+]c(C=O)c1: N | 224.8
COc1ccnc(C=[OH+])c1: O | 204.1
C[OH+]c1ccnc(C=O)c1: O | 173.9